Reaction thermochemistry, computed (isolated molecules, 298.15 K, ±0.7 kcal/mol)

reaction,heat of reaction (kcal/mol)
CC(C)(C)C(O)C(=O)OCCN + O -> CC(C)(C)C(O)C(=O)O + NCCO,3.6
CC(C)(C)C(O)C(=O)OCCN + C -> CCN + COC(=O)C(O)C(C)(C)C,6.1
CC(C)(C)C(O)C(=O)OCCN + ClCl -> CC(C)(C)C(O)C(=O)OCC(N)Cl + Cl,-34.3
CC(C)(C)C(O)C(=O)OCCN + ClCl -> CC(C)(C)C(O)C(=O)OC(Cl)CN + Cl,-31.1
CCCOP(=O)(O)O + C -> CCC + COP(=O)(O)O,6.1
CCCOP(=O)(O)O + ClCl -> O=P(O)(O)OCCCCl + Cl,-28.2
CCCOP(=O)(O)O + ClCl -> CCC(Cl)OP(=O)(O)O + Cl,-31.9
CCCOP(=O)(O)O + O -> CCCO + O=P(O)(O)O,3.9
CC(=O)c1cccc(NC(=O)CF)c1 + ClCl -> CC(=O)c1cccc(NC(=O)C(F)Cl)c1 + Cl,-26.6
CC(=O)c1cccc(NC(=O)CF)c1 + O -> CC(=O)c1cccc(N)c1 + O=C(O)CF,6.1
CC(=O)c1cccc(NC(=O)CF)c1 + C#N -> CC(O)(C#N)c1cccc(NC(=O)CF)c1,-7.7
CC(=O)c1cccc(NC(=O)CF)c1 + ClCl -> O=C(CF)Nc1cccc(C(=O)CCl)c1 + Cl,-23.7